Geometry, calculated (gas phase, Å, at the energy minimum)

**N[C@H]1C(=O)NC(=O)[C@@H]1C=O, C5H6N2O3**

Rotational constants (GHz): 1.766, 1.330, 0.833

16
C5H6N2O3
N -1.5778 0.1677 -1.3238
C -0.2807 -0.1318 -0.7540
C 0.7022 0.9828 -1.0746
O 0.8312 1.5477 -2.1281
N 1.4461 1.2225 0.0693
C 0.9839 0.5617 1.1928
O 1.4793 0.6022 2.2883
C -0.2667 -0.1960 0.7680
C -0.3212 -1.5831 1.3611
O -0.6038 -2.5568 0.7083
H -1.4479 0.5378 -2.2581
H -2.1231 -0.6798 -1.4063
H 0.1689 -1.0546 -1.1416
H 2.2220 1.8646 0.0966
H -1.1182 0.3654 1.1670
H -0.0942 -1.6503 2.4352

**N[C@H]1C(=O)NC(=O)[C@@H]1Cc1ccccc1, C11H12N2O2**

Rotational constants (GHz): 0.949, 0.444, 0.394

27
C11H12N2O2
N -0.5662 -2.2259 -1.9795
C 0.2586 -1.4663 -1.0683
C 1.6365 -2.0480 -0.7574
O 1.9285 -3.2084 -0.6237
N 2.5060 -0.9765 -0.6367
C 1.9559 0.2375 -1.0151
O 2.5216 1.2997 -0.9575
C 0.5601 -0.0470 -1.5483
C -0.4649 1.0321 -1.1953
C -0.7705 1.1080 0.2765
C -1.8745 0.4365 0.8038
C -2.1441 0.4693 2.1680
C -1.3092 1.1777 3.0248
C -0.2091 1.8547 2.5091
C 0.0584 1.8214 1.1448
H -0.0810 -2.3664 -2.8574
H -0.7366 -3.1476 -1.5977
H -0.2558 -1.4115 -0.1046
H 3.4666 -1.0728 -0.3476
H 0.6704 -0.0731 -2.6382
H -1.3790 0.8180 -1.7489
H -0.0777 1.9885 -1.5472
H -2.5282 -0.1126 0.1372
H -3.0049 -0.0546 2.5592
H -1.5165 1.2058 4.0850
H 0.4409 2.4123 3.1685
H 0.9148 2.3491 0.7466

**N[C@H]1C(=O)NC(=O)[C@H]1N, C4H7N3O2**

Rotational constants (GHz): 2.416, 1.675, 1.096

16
C4H7N3O2
N -1.3423 -0.9156 -0.6932
C -0.3669 0.1520 -0.8759
C -0.9240 1.3637 -0.1381
O -1.8498 2.0522 -0.4833
N -0.2182 1.4967 1.0420
C 0.7727 0.5431 1.2133
O 1.3985 0.3552 2.2236
C 0.9281 -0.1825 -0.1246
N 1.2026 -1.5973 -0.0462
H -2.2395 -0.6181 -1.0542
H -1.0501 -1.7284 -1.2201
H -0.1821 0.4158 -1.9194
H -0.4876 2.1451 1.7649
H 1.7647 0.3051 -0.6296
H 0.5006 -2.0428 0.5312
H 2.0931 -1.7443 0.4098

**N[C@H]1C(=O)NC(=O)[C@@H]1N, C4H7N3O2**

Rotational constants (GHz): 2.404, 1.615, 1.018

16
C4H7N3O2
N 0.9062 -1.6660 -0.8814
C 0.3317 -0.7571 0.0830
C 1.4176 0.0853 0.7318
O 2.5064 -0.2856 1.0851
N 0.9090 1.3642 0.8768
C -0.3284 1.5434 0.2769
O -1.0164 2.5265 0.3690
C -0.6232 0.2697 -0.5175
N -2.0009 -0.1637 -0.5447
H 0.2275 -2.3641 -1.1518
H 1.6985 -2.1407 -0.4669
H -0.1890 -1.2541 0.9163
H 1.3906 2.0921 1.3804
H -0.2954 0.4617 -1.5417
H -2.5711 0.5284 -1.0130
H -2.3631 -0.2400 0.3979